Computed isomers (gas phase, 298.15 K):

C10H10BClO2 (±1 kJ/mol):

isomer	enthalpy above the lowest of these (kJ/mol)
OB(O)/C=C\C=C/c1ccc(Cl)cc1	18
OB(O)/C=C/C=C\c1ccc(Cl)cc1	11
OB(O)/C=C\C=C\c1ccc(Cl)cc1	4
OB(O)/C=C/C=C/c1ccc(Cl)cc1	0

C6H3N5OS2 (±1 kJ/mol):

isomer	enthalpy above the lowest of these (kJ/mol)
O=C(/C=N\c1cnsn1)c1cnns1	27
O=C(/C=N/c1cnsn1)c1cnns1	0

C10H15N (±2 kJ/mol):

isomer	enthalpy above the lowest of these (kJ/mol)
CCCNCc1ccccc1	39
CCNCCc1ccccc1	36
C[C@H](CN)Cc1ccccc1	9
Cc1ccc([C@H](C)CN)cc1	0

C6H13NO2 (±1.7 kJ/mol):

isomer	enthalpy above the lowest of these (kJ/mol)
CCOC(=O)CN(C)C	76
CCC(=O)OCN(C)C	53
CCCC(=O)OCCN	24
CC(=O)O[C@H](C)CCN	3
CC(C)CC(=O)OCN	0